Geometry (computed, gas phase, Å, at the energy minimum):

24
C8H7F3N2O2S2
H -0.889 4.608 -0.121
C -1.379 3.650 -0.015
N -2.697 3.708 0.116
O -0.837 0.042 0.136
H -3.331 0.522 0.380
S 1.438 -0.688 2.095
C -2.729 1.413 0.263
C -1.341 1.306 0.124
H 2.684 -2.140 0.649
H 0.770 0.452 -1.073
O 1.366 0.421 0.837
F 1.730 -3.252 -1.681
C 1.635 -2.048 0.932
C 0.527 -0.104 -0.167
F 0.698 -1.611 -2.625
H -0.173 -2.133 -0.272
S 1.209 -3.611 1.716
H -0.006 -3.220 2.124
F 2.626 -1.293 -1.715
C 0.784 -1.618 -0.279
N -3.377 2.566 0.260
C 1.466 -1.950 -1.585
C -0.625 2.473 -0.013
H 0.450 2.507 -0.087
SMILES: FC(F)(F)[C@@H]1[C@@H](Oc2ccnnc2)OS[C@H]1S

24
C8H7F3N2O2S2
C -0.038 1.450 2.042
F -1.714 0.529 -2.671
C -1.129 -1.188 -1.217
F -1.155 -1.362 -3.549
C -0.880 -0.517 -2.552
S -0.363 -2.594 0.882
N 2.390 2.693 1.581
H -1.641 0.522 0.072
H -2.195 -1.420 -1.227
O 0.386 0.177 0.001
F 0.350 -0.058 -2.734
N 1.668 3.048 2.649
C -0.386 -2.513 -0.943
C -0.932 -0.304 0.009
H 2.557 1.522 -0.091
S 1.259 -2.785 -1.632
O -1.206 -1.145 1.098
H -0.974 0.977 2.294
H 1.850 -1.778 -0.977
H -0.977 -3.336 -1.339
C 1.934 1.762 0.759
H -0.023 2.771 3.743
C 0.713 1.105 0.942
C 0.506 2.444 2.859
SMILES: FC(F)(F)[C@@H]1[C@H](Oc2ccnnc2)OS[C@@H]1S